Calculated vibrations (gas phase, harmonic)

N[C@@H](C(=O)NCC(F)(F)F)c1ccccc1, C10H11F3N2O:

Harmonic vibrations (cm^-1): 22, 33, 34, 56, 62, 101, 202, 214, 242, 255, 276, 313, 370, 374, 410, 443, 479, 510, 537, 554, 607, 620, 627, 672, 677, 709, 737, 780, 845, 850, 863, 877, 930, 951, 994, 1008, 1012, 1018, 1049, 1090, 1114, 1134, 1171, 1178, 1199, 1201, 1208, 1226, 1268, 1310, 1327, 1336, 1347, 1356, 1384, 1432, 1479, 1488, 1532, 1563, 1634, 1651, 1659, 1760, 3040, 3078, 3147, 3181, 3187, 3195, 3202, 3210, 3502, 3587, 3598
Zero-point energy: 130.5 kcal/mol
Entropy at 298.15 K (vibrations below 60 cm^-1 counted as 60): 512.0 J/(mol K)
Rotational constants (GHz): 1.234, 0.232, 0.228

O=C[C@@H](/C=C\[C@@H]1CO1)Oc1ccccc1, C12H12O3:

Harmonic vibrations (cm^-1): 24, 39, 57, 68, 78, 126, 164, 176, 223, 287, 308, 348, 355, 419, 450, 507, 519, 598, 617, 637, 703, 721, 760, 765, 785, 837, 840, 866, 906, 917, 946, 980, 997, 997, 1015, 1046, 1054, 1078, 1082, 1108, 1117, 1121, 1170, 1174, 1190, 1199, 1252, 1272, 1286, 1307, 1326, 1347, 1365, 1392, 1424, 1453, 1492, 1526, 1533, 1638, 1651, 1711, 1784, 2963, 3091, 3116, 3136, 3154, 3172, 3184, 3191, 3204, 3211, 3220, 3224
Zero-point energy: 134.4 kcal/mol
Entropy at 298.15 K (vibrations below 60 cm^-1 counted as 60): 494.8 J/(mol K)
Rotational constants (GHz): 1.071, 0.388, 0.315

O=C[C@@H](/C=C\[C@H]1CO1)Oc1ccccc1, C12H12O3:

Harmonic vibrations (cm^-1): 24, 53, 55, 66, 76, 100, 167, 188, 229, 277, 295, 338, 371, 417, 423, 514, 549, 561, 598, 623, 654, 704, 748, 765, 835, 838, 849, 855, 904, 949, 957, 981, 992, 1000, 1014, 1042, 1050, 1083, 1091, 1102, 1114, 1158, 1159, 1172, 1183, 1200, 1256, 1270, 1282, 1286, 1326, 1335, 1363, 1371, 1395, 1461, 1492, 1528, 1533, 1638, 1652, 1706, 1781, 2947, 3048, 3112, 3164, 3173, 3187, 3194, 3195, 3206, 3211, 3213, 3219
Zero-point energy: 134.2 kcal/mol
Entropy at 298.15 K (vibrations below 60 cm^-1 counted as 60): 498.4 J/(mol K)
Rotational constants (GHz): 1.624, 0.262, 0.248

COC(=O)/C=C/C=C/CC#N, C8H9NO2:

Harmonic vibrations (cm^-1): 44, 59, 61, 121, 122, 151, 178, 241, 255, 293, 314, 350, 358, 431, 514, 676, 714, 736, 800, 880, 891, 944, 968, 981, 1032, 1038, 1055, 1171, 1186, 1202, 1223, 1241, 1274, 1321, 1339, 1356, 1378, 1471, 1478, 1496, 1508, 1671, 1709, 1777, 2303, 3050, 3066, 3085, 3148, 3159, 3166, 3170, 3181, 3201
Zero-point energy: 98.0 kcal/mol
Entropy at 298.15 K (vibrations below 60 cm^-1 counted as 60): 456.0 J/(mol K)
Rotational constants (GHz): 3.671, 0.338, 0.311

COC(=O)/C=C/C=C\CC#N, C8H9NO2:

Harmonic vibrations (cm^-1): 22, 40, 76, 96, 150, 155, 186, 208, 231, 315, 347, 353, 411, 440, 545, 624, 708, 737, 782, 890, 925, 942, 952, 984, 1011, 1022, 1051, 1146, 1186, 1202, 1224, 1243, 1283, 1307, 1328, 1351, 1445, 1470, 1479, 1496, 1508, 1661, 1703, 1777, 2300, 3056, 3067, 3128, 3150, 3163, 3182, 3183, 3187, 3199
Zero-point energy: 98.1 kcal/mol
Entropy at 298.15 K (vibrations below 60 cm^-1 counted as 60): 453.6 J/(mol K)
Rotational constants (GHz): 3.426, 0.345, 0.324

COC(=O)/C=C\C=C/CC#N, C8H9NO2:

Harmonic vibrations (cm^-1): 21, 35, 44, 112, 150, 166, 179, 210, 272, 313, 354, 370, 424, 490, 543, 635, 695, 760, 804, 846, 902, 933, 949, 997, 1001, 1033, 1044, 1123, 1186, 1214, 1224, 1246, 1266, 1294, 1321, 1399, 1467, 1474, 1488, 1496, 1508, 1646, 1698, 1773, 2298, 3060, 3066, 3127, 3148, 3171, 3178, 3182, 3208, 3224
Zero-point energy: 98.3 kcal/mol
Entropy at 298.15 K (vibrations below 60 cm^-1 counted as 60): 450.4 J/(mol K)
Rotational constants (GHz): 4.384, 0.348, 0.339